Isomers (computed, gas phase, 298.15 K, ±0.3 kcal/mol)

C19H22ClF3

| isomer | ΔH relative to the lowest isomer listed (kcal/mol) |
| --- | --- |
| C=Cc1ccc(F)c(Cl)c1/C=C\[C@@]1(C(C)(C)C)CC[C@H](F)[C@@H]1F | 5.5 |
| C=Cc1ccc(F)c(Cl)c1/C=C\[C@@]1(C(C)(C)C)CC[C@@H](F)[C@@H]1F | 5.3 |
| C=Cc1ccc(F)c(Cl)c1/C=C/[C@@]1(C(C)(C)C)CC[C@H](F)[C@@H]1F | 0.7 |
| C=Cc1ccc(F)c(Cl)c1/C=C/[C@@]1(C(C)(C)C)CC[C@@H](F)[C@H]1F | 0.0 |

C9H17NO2

| isomer | ΔH relative to the lowest isomer listed (kcal/mol) |
| --- | --- |
| C=CO[C@@H](/C=C\COC)N(C)C | 2.4 |
| C=CO[C@@H](/C=C/COC)N(C)C | 0.0 |